Geometry (computed, isolated molecules, Å, at the energy minimum)

**C/C=C\C(=O)CC=O, C6H8O2**

16
C6H8O2
C 1.4006 -1.6060 -1.6188
C -0.0179 -1.1864 -1.4285
C -0.4989 -0.2700 -0.5743
C 0.3022 0.5193 0.3833
O 1.4465 0.2639 0.7028
C -0.4343 1.6858 1.0338
C -1.2512 1.1438 2.1829
O -2.4549 1.0769 2.1776
H 1.6164 -1.7061 -2.6819
H 1.5519 -2.5897 -1.1695
H 2.0987 -0.9187 -1.1562
H -0.7453 -1.6789 -2.0647
H -1.5614 -0.0603 -0.5784
H 0.3163 2.3736 1.4187
H -1.1032 2.1778 0.3314
H -0.6655 0.7751 3.0417

Rotational constants (GHz): 4.538, 1.090, 0.944

**C/C=C/C(=O)CCN, C6H11NO**

19
C6H11NO
C 2.5491 2.3236 0.4684
C 1.5227 1.2455 0.3715
C 0.7706 1.0195 -0.7107
C -0.2478 -0.0448 -0.8194
O -0.9012 -0.1460 -1.8438
C -0.4524 -0.9998 0.3379
C -1.5482 -2.0139 0.0692
N -2.8479 -1.3499 0.0132
H 2.6132 2.8915 -0.4570
H 3.5303 1.9002 0.6857
H 2.3118 3.0092 1.2825
H 1.3932 0.6182 1.2461
H 0.8747 1.6340 -1.5973
H -0.6998 -0.4223 1.2309
H 0.4975 -1.5043 0.5324
H -1.5673 -2.7273 0.8929
H -1.3032 -2.5665 -0.8433
H -3.5876 -2.0383 -0.0072
H -2.9078 -0.8285 -0.8520

Rotational constants (GHz): 4.987, 0.926, 0.836